## Vibrations of CC(=O)N[C@@H]1CC[C@H](S(C)(=O)=O)CC1, C9H17NO3S (calculated, gas phase, harmonic)

Frequencies (harmonic, cm-1): 33, 42, 44, 52, 95, 145, 162, 188, 211, 224, 249, 296, 312, 350, 361, 378, 389, 448, 458, 483, 507, 539, 619, 624, 677, 770, 785, 797, 846, 882, 921, 945, 967, 969, 974, 999, 1030, 1043, 1060, 1069, 1098, 1100, 1156, 1175, 1188, 1208, 1240, 1270, 1294, 1313, 1323, 1350, 1361, 1365, 1368, 1376, 1387, 1398, 1405, 1416, 1461, 1466, 1480, 1486, 1494, 1497, 1501, 1511, 1547, 1743, 3034, 3036, 3042, 3046, 3052, 3058, 3063, 3080, 3092, 3099, 3109, 3111, 3141, 3151, 3166, 3181, 3657
Zero-point energy: 165.9 kcal/mol
Entropy at 298.15 K (vibrations below 60 cm^-1 counted as 60): 516.4 J/(mol K)
Rotational constants (GHz): 1.286, 0.307, 0.299